## Conformers, computed (gas phase, atoms numbered as in the SMILES, hydrogens last, ±0.004 eV)

### COC(=O)c1ccccc1C(=O)[C@H]1CCCSC[C@@H](C(=O)OC)C1

| conformer | shape | energy above the lowest (eV) |
| --- | --- | --- |
| 1 | C1-O2-C3-O4 2°; O2-C3-C5-C6 -150°; C9-C10-C11-O12 52°; C10-C11-C13-C14 77°; C18-C19-C20-O21 15° | 0.000 |
| 2 | C1-O2-C3-O4 8°; O2-C3-C5-C6 -135°; C9-C10-C11-O12 -133°; C10-C11-C13-C14 63°; C18-C19-C20-O21 38° | 0.081 |
| 3 | C1-O2-C3-O4 -4°; O2-C3-C5-C6 59°; C9-C10-C11-O12 -144°; C10-C11-C13-C14 63°; C18-C19-C20-O21 -137° | 0.112 |
| 4 | C1-O2-C3-O4 -3°; O2-C3-C5-C6 150°; C9-C10-C11-O12 -53°; C10-C11-C13-C14 160°; C18-C19-C20-O21 -50° | 0.132 |
| 5 | C1-O2-C3-O4 -1°; O2-C3-C5-C6 -12°; C9-C10-C11-O12 -62°; C10-C11-C13-C14 157°; C18-C19-C20-O21 23° | 0.163 |

### CO/C=C/n1nnnc1[N+](=O)[O-]

| conformer | shape | energy above the lowest (eV) |
| --- | --- | --- |
| 1 | C1-O2-C3-C4 0°; C3-C4-N5-N6 -28°; N8-C9-N10-O11 -162° | 0.000 |
| 2 | C1-O2-C3-C4 170°; C3-C4-N5-N6 -25°; N8-C9-N10-O11 -165° | 0.087 |
| 3 | C1-O2-C3-C4 163°; C3-C4-N5-N6 -165°; N8-C9-N10-O11 -138° | 0.225 |

### COC(=O)c1cc(C)c(C(N)=O)c2c1CCCC2

| conformer | shape | energy above the lowest (eV) |
| --- | --- | --- |
| 1 | C1-O2-C3-O4 1°; O2-C3-C5-C6 24°; C7-C9-C10-N11 -98°; C9-C10-N11-H26 -5° | 0.000 |
| 2 | C1-O2-C3-O4 -1°; O2-C3-C5-C6 -22°; C7-C9-C10-N11 -78°; C9-C10-N11-H26 -179° | 0.001 |
| 3 | C1-O2-C3-O4 1°; O2-C3-C5-C6 -147°; C7-C9-C10-N11 -97°; C9-C10-N11-H26 -180° | 0.041 |
| 4 | C1-O2-C3-O4 1°; O2-C3-C5-C6 -147°; C7-C9-C10-N11 85°; C9-C10-N11-H26 2° | 0.043 |

### CC#CCC(=O)C(C)=O

| conformer | shape | energy above the lowest (eV) |
| --- | --- | --- |
| 1 | C3-C4-C5-O6 0°; C4-C5-C7-C8 -180° | 0.000 |
| 2 | C3-C4-C5-O6 -111°; C4-C5-C7-C8 -161° | 0.008 |
| 3 | C3-C4-C5-O6 -152°; C4-C5-C7-C8 66° | 0.191 |

### CC(C)(CS)c1c(NN)ccc2ccccc12

| conformer | shape | energy above the lowest (eV) |
| --- | --- | --- |
| 1 | C1-C2-C4-S5 -80°; C2-C4-S5-H26 137°; C1-C2-C6-C7 15°; C6-C7-N8-N9 162°; C7-N8-N9-H28 -35° | 0.000 |
| 2 | C1-C2-C4-S5 -66°; C2-C4-S5-H26 90°; C1-C2-C6-C7 18°; C6-C7-N8-N9 -122°; C7-N8-N9-H28 -88° | 0.034 |
| 3 | C1-C2-C4-S5 77°; C2-C4-S5-H26 52°; C1-C2-C6-C7 165°; C6-C7-N8-N9 157°; C7-N8-N9-H28 -89° | 0.057 |
| 4 | C1-C2-C4-S5 53°; C2-C4-S5-H26 73°; C1-C2-C6-C7 -132°; C6-C7-N8-N9 -63°; C7-N8-N9-H28 164° | 0.070 |
| 5 | C1-C2-C4-S5 63°; C2-C4-S5-H26 -71°; C1-C2-C6-C7 10°; C6-C7-N8-N9 162°; C7-N8-N9-H28 152° | 0.080 |

### CCC/C=C/C(=O)CO

| conformer | shape | energy above the lowest (eV) |
| --- | --- | --- |
| 1 | C1-C2-C3-C4 -178°; C2-C3-C4-C5 -119°; C4-C5-C6-O7 1°; C5-C6-C8-O9 -180°; C6-C8-O9-H21 0°; hydrogen bond O9-H···O7 2.01 Å | 0.000 |
| 2 | C1-C2-C3-C4 66°; C2-C3-C4-C5 -119°; C4-C5-C6-O7 1°; C5-C6-C8-O9 -180°; C6-C8-O9-H21 0°; hydrogen bond O9-H···O7 2.01 Å | 0.001 |
| 3 | C1-C2-C3-C4 -180°; C2-C3-C4-C5 -118°; C4-C5-C6-O7 180°; C5-C6-C8-O9 180°; C6-C8-O9-H21 0°; hydrogen bond O9-H···O7 1.98 Å | 0.002 |
| 4 | C1-C2-C3-C4 -179°; C2-C3-C4-C5 0°; C4-C5-C6-O7 0°; C5-C6-C8-O9 179°; C6-C8-O9-H21 0°; hydrogen bond O9-H···O7 2.01 Å | 0.002 |
| 5 | C1-C2-C3-C4 65°; C2-C3-C4-C5 -120°; C4-C5-C6-O7 179°; C5-C6-C8-O9 180°; C6-C8-O9-H21 0°; hydrogen bond O9-H···O7 1.98 Å | 0.005 |